## Bond dissociation enthalpies, calculated (isolated molecules, 298.15 K, some bonds left out, ±1.9 kJ/mol)

### NCC(=O)OCC=O

bond	radicals formed	bond dissociation enthalpy (kJ/mol)
C-H	N[CH]C(=O)OCC=O + [H]	336
C-C	[CH2]OC(=O)CN + [CH]=O	339
C-N	[NH2] + [CH2]C(=O)OCC=O	346
C-C	[CH2]N + O=[C]OCC=O	371
C-H	NCC(=O)O[CH]C=O + [H]	373
C-H	NCC(=O)OC[C]=O + [H]	375
C-O	NC[C]=O + [O]CC=O	417
N-H	[NH]CC(=O)OCC=O + [H]	422

### CC(C=O)O[N+](=O)[O-]

bond	radicals formed	bond dissociation enthalpy (kJ/mol)
N-O	CC([O])C=O + O=[N+][O-]	167
C-O	C[CH]C=O + [O][N+](=O)[O-]	298
C-H	CC([C]=O)O[N+](=O)[O-] + [H]	376
C-H	[CH2]C(C=O)O[N+](=O)[O-] + [H]	432

### OCC=CC(F)F

bond	radicals formed	bond dissociation enthalpy (kJ/mol)
C-O	[OH] + [CH2]C=CC(F)F	332
C-H	O[CH]C=CC(F)F + [H]	335
C-H	OCC=C[C](F)F + [H]	381
C-C	[CH2]O + [CH]=CC(F)F	412
C-C	[CH]=CCO + F[CH]F	441
C-F	OCC=C[CH]F + [F]	442
O-H	[O]CC=CC(F)F + [H]	442
C-H	OC[C]=CC(F)F + [H]	460
C-H	OCC=[C]C(F)F + [H]	471

### SC1COC(Br)C1

bond	radicals formed	bond dissociation enthalpy (kJ/mol)
C-Br	SC1C[CH]OC1 + [Br]	287
C-S	[SH] + BrC1C[CH]CO1	302
S-H	[S]C1COC(Br)C1 + [H]	367
C-H	S[C]1COC(Br)C1 + [H]	390
C-H	SC1[CH]C(Br)OC1 + [H]	396
C-H	SC1[CH]OC(Br)C1 + [H]	397
C-H	SC1CO[C](Br)C1 + [H]	405